Computed heats of reaction (isolated molecules, 298.15 K, machine-learned potential, ±0.7 kcal/mol)

{"reaction": "C#CCC(C(=O)O)C(=O)O + CO → C#CCC(C(=O)O)C(=O)OC + O", "delta_h_kcal_per_mol": -5.7, "delta_g_kcal_per_mol": -3.6}
{"reaction": "C#CCC(C(=O)O)C(=O)O + ClCl → C#CC(Cl)C(C(=O)O)C(=O)O + Cl", "delta_h_kcal_per_mol": -23.2, "delta_g_kcal_per_mol": -21.7}
{"reaction": "C=C(C)C(C(=O)O)C(=O)O + CO → C=C(C)C(C(=O)O)C(=O)OC + O", "delta_h_kcal_per_mol": -5.8, "delta_g_kcal_per_mol": -4.6}
{"reaction": "C=C(C)C(C(=O)O)C(=O)O + C → C=C(C)CC(=O)O + CC(=O)O", "delta_h_kcal_per_mol": -1.5, "delta_g_kcal_per_mol": -4.8}
{"reaction": "C=CC(C(=O)O)C(=O)O + C=CC=C → O=C(O)C(C(=O)O)C1CC=CCC1", "delta_h_kcal_per_mol": -41.7, "delta_g_kcal_per_mol": -26.6}
{"reaction": "C=CC(C(=O)O)C(=O)O + Br → O=C(O)C(CCBr)C(=O)O", "delta_h_kcal_per_mol": -19.3, "delta_g_kcal_per_mol": -8.7}
{"reaction": "CC(=O)NC(C(=O)O)C(=O)O + O → CC(=O)O + NC(C(=O)O)C(=O)O", "delta_h_kcal_per_mol": 4.5, "delta_g_kcal_per_mol": 2.7}
{"reaction": "CC(=O)NC(C(=O)O)C(=O)O + C → CC(=O)NC(C)C(=O)O + O=CO", "delta_h_kcal_per_mol": 7.7, "delta_g_kcal_per_mol": 4.9}
{"reaction": "CC(C)(C)C(C(=O)O)C(=O)O + ClCl → CC(C)(C)C(Cl)(C(=O)O)C(=O)O + Cl", "delta_h_kcal_per_mol": -21.5, "delta_g_kcal_per_mol": -20.2}
{"reaction": "CC(C)(C)C(C(=O)O)C(=O)O + ClCl → CC(C)(CCl)C(C(=O)O)C(=O)O + Cl", "delta_h_kcal_per_mol": -27.1, "delta_g_kcal_per_mol": -26.4}
{"reaction": "CN(C)C(C(=O)O)C(=O)O + C → CC(C(=O)O)N(C)C + O=CO", "delta_h_kcal_per_mol": 7.6, "delta_g_kcal_per_mol": 5.0}
{"reaction": "CN(C)C(C(=O)O)C(=O)O → CN(C)CC(=O)O + O=C=O", "delta_h_kcal_per_mol": -7.3, "delta_g_kcal_per_mol": -19.0}
{"reaction": "COC(=O)C(C(=O)O)C(=O)O + ClCl → O=C(O)C(C(=O)O)C(=O)OCCl + Cl", "delta_h_kcal_per_mol": -26.5, "delta_g_kcal_per_mol": -25.8}
{"reaction": "COC(=O)C(C(=O)O)C(=O)O + CO → COC(=O)C(C(=O)O)C(=O)OC + O", "delta_h_kcal_per_mol": -3.9, "delta_g_kcal_per_mol": -3.4}
{"reaction": "COCC(C(=O)O)C(=O)O + CN → CNC(=O)C(COC)C(=O)O + O", "delta_h_kcal_per_mol": -11.2, "delta_g_kcal_per_mol": -10.6}
{"reaction": "COCC(C(=O)O)C(=O)O → COCCC(=O)O + O=C=O", "delta_h_kcal_per_mol": -8.1, "delta_g_kcal_per_mol": -20.2}
{"reaction": "COc1ccc(C(C(=O)O)C(=O)O)cc1 + ClCl → COc1ccc(C(C(=O)O)C(=O)O)c(Cl)c1 + Cl", "delta_h_kcal_per_mol": -29.2, "delta_g_kcal_per_mol": -28.1}
{"reaction": "COc1ccc(C(C(=O)O)C(=O)O)cc1 + CO → COC(=O)C(C(=O)O)c1ccc(OC)cc1 + O", "delta_h_kcal_per_mol": -5.9, "delta_g_kcal_per_mol": -4.6}
{"reaction": "CP(C)C(C(=O)O)C(=O)O + CO → COC(=O)C(C(=O)O)P(C)C + O", "delta_h_kcal_per_mol": -5.8, "delta_g_kcal_per_mol": -4.6}
{"reaction": "CP(C)C(C(=O)O)C(=O)O + C → CC(=O)O + CP(C)CC(=O)O", "delta_h_kcal_per_mol": 1.1, "delta_g_kcal_per_mol": -2.5}
{"reaction": "CS(=O)(=O)C(C(=O)O)C(=O)O + ClCl → CS(=O)(=O)C(Cl)(C(=O)O)C(=O)O + Cl", "delta_h_kcal_per_mol": -20.4, "delta_g_kcal_per_mol": -19.7}
{"reaction": "CS(=O)(=O)C(C(=O)O)C(=O)O → CS(=O)(=O)CC(=O)O + O=C=O", "delta_h_kcal_per_mol": -11.9, "delta_g_kcal_per_mol": -23.9}
{"reaction": "CS(=O)C(C(=O)O)C(=O)O + ClCl → O=C(O)C(C(=O)O)S(=O)CCl + Cl", "delta_h_kcal_per_mol": -22.8, "delta_g_kcal_per_mol": -22.2}
{"reaction": "CS(=O)C(C(=O)O)C(=O)O + ClCl → CS(=O)C(Cl)(C(=O)O)C(=O)O + Cl", "delta_h_kcal_per_mol": -20.7, "delta_g_kcal_per_mol": -20.1}